**Geometry (calculated, isolated molecules, Å, at the energy minimum)**

20
C5H9BO4S
C 1.261 1.245 -2.057
H -1.090 1.979 0.719
B -0.103 -2.349 1.617
H 2.342 1.309 -2.148
H 0.781 1.917 -2.763
C -1.448 -0.636 0.379
H -2.324 -1.741 1.885
H 0.930 0.218 -2.185
O 1.456 0.801 0.489
H -1.292 2.397 -0.993
H -1.629 -0.005 -1.588
O -0.254 -3.557 2.227
S 0.890 1.771 -0.414
C -1.418 -1.539 1.323
C -1.382 0.267 -0.570
H 1.185 -1.000 0.974
O 1.135 -1.910 1.298
H 0.597 -3.972 2.388
C -0.890 1.657 -0.303
O 1.254 3.149 -0.277
SMILES: CS(=O)(=O)CC=C=CB(O)O

28
C8H14N2O4
C 2.854 1.067 2.607
H -2.725 -0.855 -1.877
H 2.738 0.419 3.473
O 1.024 2.311 1.651
C 0.049 0.460 -0.569
C -1.816 -0.979 -1.288
H -0.356 1.645 -2.805
O 1.136 -1.499 -1.389
O 0.969 0.061 1.641
C -0.923 -1.239 1.032
H -0.190 -0.048 -3.316
C -2.171 -1.261 0.160
H -0.881 0.904 1.272
H 0.414 1.481 -0.640
H -2.876 -0.505 0.510
H -0.231 -2.025 0.726
N 1.302 -0.353 -0.998
H -1.782 0.731 -3.306
O 2.379 0.217 -0.924
H 3.250 2.031 2.903
C 1.535 1.258 1.928
N -1.070 0.273 -1.406
H -2.664 -2.229 0.229
H -1.253 -1.817 -1.712
H -1.169 -1.399 2.081
C -0.831 0.666 -2.783
C -0.246 0.105 0.890
H 3.534 0.580 1.911
SMILES: CC(=O)O[C@@H]1CCCN(C)[C@@H]1[N+](=O)[O-]